Computed positions (Å), displacements from the relaxed shape (Å), forces (eV/Å, ±0.009) and work on the way back, half of force times distance (eV), distorted molecules. Atoms in the order of the SMILES, hydrogens last

c1ccc(O[C@@H]2N[C@H]2[C@@H]2CO2)cc1

{"atoms": ["C", "C", "C", "C", "O", "C", "N", "C", "C", "C", "O", "C", "C", "H", "H", "H", "H", "H", "H", "H", "H", "H", "H", "H"],
 "positions": [[-1.7, -3.16, 1.82], [-2.08, -1.87, 1.78], [-1.4, -0.94, 1.0], [-0.22, -1.33, 0.28], [0.33, -0.71, -0.48], [0.32, 0.71, -0.53], [-0.8, 1.16, -1.35], [0.62, 1.52, -1.71], [1.22, 2.98, -1.58], [2.18, 3.17, -0.47], [0.98, 3.66, -0.12], [-0.06, -2.82, 0.11], [-0.54, -3.57, 1.09], [-2.2, -3.77, 2.45], [-2.96, -1.51, 2.38], [-1.67, 0.04, 0.98], [0.48, 1.1, 0.39], [-1.09, 2.08, -0.83], [1.02, 1.07, -2.5], [1.13, 3.62, -2.37], [2.92, 3.93, -0.75], [2.64, 2.29, 0.06], [1.1, -3.12, -0.39], [-0.39, -4.64, 1.15]],
 "displacements": [[0.0, 0.01, 0.0], [-0.04, -0.04, 0.01], [-0.07, 0.0, 0.04], [0.03, 0.09, 0.06], [-0.19, -0.08, 0.11], [0.01, -0.03, -0.03], [-0.03, -0.12, -0.04], [-0.02, -0.01, -0.03], [0.03, 0.07, -0.05], [-0.11, -0.02, 0.13], [0.05, 0.14, 0.14], [-0.16, -0.06, -0.16], [0.08, 0.07, 0.02], [0.06, 0.09, 0.0], [-0.08, -0.05, 0.04], [-0.04, -0.05, 0.07], [0.02, -0.06, -0.09], [0.06, -0.02, 0.01], [0.08, 0.07, 0.07], [0.08, 0.05, 0.0], [-0.01, -0.11, 0.03], [-0.06, -0.08, 0.09], [0.16, -0.02, -0.07], [-0.04, 0.04, 0.05]],
 "forces": [[2.39, 0.53, -1.1], [-1.36, 2.41, 0.31], [2.28, -2.82, 0.13], [-11.41, -11.72, 9.7], [11.06, 11.03, -12.42], [-1.72, -2.0, -1.99], [0.31, 3.51, 1.38], [-0.78, 2.83, 2.79], [-0.75, -3.66, 5.03], [2.72, -0.13, -1.54], [-1.68, -0.77, -1.77], [5.96, 2.93, -0.45], [-3.15, -2.67, 0.99], [-1.25, -2.23, 1.75], [0.9, -0.46, -0.67], [-0.9, 2.95, 0.02], [0.31, 1.35, 3.06], [-0.02, -2.03, -1.25], [1.18, -2.04, -3.46], [-0.22, 1.73, -1.7], [0.04, -0.22, 0.62], [-0.72, 0.71, -0.42], [-3.79, 0.72, 1.05], [0.61, 0.07, -0.05]],
 "work": [[0.0], [0.02], [0.08], [0.41], [2.17], [-0.05], [0.24], [0.05], [0.27], [0.25], [0.22], [0.53], [0.21], [0.14], [0.04], [0.06], [0.18], [-0.01], [0.15], [-0.03], [-0.02], [0.03], [0.35], [0.01]]}

Sum of the work: 5.25 eV. Energy above the relaxed shape: 5.03 eV

CS(=O)(=O)/C=C\C=C\C=O

{"atoms": ["C", "S", "O", "O", "C", "C", "C", "C", "C", "O", "H", "H", "H", "H", "H", "H", "H", "H"],
 "positions": [[2.91, -0.7, 0.32], [1.51, -1.11, -0.62], [0.63, -1.91, 0.05], [2.12, -1.73, -1.93], [0.88, 0.39, -1.19], [-0.3, 0.9, -0.8], [-1.26, 0.33, 0.12], [-2.41, 0.98, 0.41], [-3.37, 0.39, 1.35], [-4.41, 0.93, 1.67], [2.51, -0.2, 1.19], [3.6, -0.07, -0.24], [3.39, -1.64, 0.6], [1.51, 0.92, -1.9], [-0.56, 1.86, -1.22], [-1.05, -0.63, 0.56], [-2.66, 1.94, -0.02], [-3.09, -0.59, 1.76]],
 "displacements": [[0.0, 0.0, 0.0], [-0.06, 0.06, 0.12], [0.0, 0.0, 0.0], [0.0, 0.0, 0.0], [0.0, 0.0, 0.0], [0.0, 0.0, 0.0], [0.0, 0.0, 0.0], [0.0, 0.0, 0.0], [0.0, 0.0, 0.0], [0.0, 0.0, 0.0], [0.0, 0.0, 0.0], [0.0, 0.0, 0.0], [0.0, 0.0, 0.0], [0.0, 0.0, 0.0], [0.0, 0.0, 0.0], [0.0, 0.0, 0.0], [0.0, 0.0, 0.0], [0.0, 0.0, 0.0]],
 "forces": [[0.1, 0.42, 1.02], [5.95, -1.09, -9.24], [-3.46, -2.32, 3.26], [-1.95, 2.23, 4.28], [-0.48, 0.66, 0.59], [-0.16, 0.24, -0.08], [0.01, 0.05, 0.03], [0.01, -0.02, 0.02], [-0.02, 0.01, 0.0], [0.02, 0.0, -0.01], [0.34, 0.13, 0.32], [-0.21, -0.04, -0.1], [-0.13, -0.02, -0.08], [0.1, -0.22, 0.06], [-0.07, -0.05, -0.07], [-0.06, 0.01, 0.01], [0.0, 0.0, -0.01], [0.0, -0.01, 0.01]],
 "work": [[0.0], [0.77], [0.0], [0.0], [0.0], [0.0], [0.0], [0.0], [0.0], [0.0], [0.0], [0.0], [0.0], [0.0], [0.0], [0.0], [0.0], [0.0]]}

Sum of the work: 0.77 eV. Energy above the relaxed shape: 0.82 eV